## Reaction enthalpies from bond strengths (computed, gas phase, 298.15 K, bond dissociation enthalpies in kJ/mol, from a machine-learned potential, ±2 kJ/mol)

N#CC(CC(F)F)[N+](=O)[O-] + O → N#CC(O)CC(F)F + O=[NH+][O-]
Broken: C-N in N#CC(CC(F)F)[N+](=O)[O-] 185.0, O-H in O 496.4
Formed: C-O in N#CC(O)CC(F)F 356.8, N-H in O=[NH+][O-] 294.5
ΔH = 681.4 - 651.3 = 30.1 kJ/mol